## Conformers (computed, isolated molecules, atoms numbered as in the SMILES, hydrogens last, from a machine-learned potential, ±0.1 kcal/mol)

### O=C(CCF)OC(=O)CCCO

conformer: shape, relative energy (kcal/mol)
1: O1-C2-C3-C4 -61°; C2-C3-C4-F5 -65°; O1-C2-O6-C7 -141°; C2-O6-C7-O8 18°; O6-C7-C9-C10 52°, 0.00
2: O1-C2-C3-C4 -54°; C2-C3-C4-F5 175°; O1-C2-O6-C7 124°; C2-O6-C7-O8 -10°; O6-C7-C9-C10 -147°, 1.62
3: O1-C2-C3-C4 -30°; C2-C3-C4-F5 -69°; O1-C2-O6-C7 10°; C2-O6-C7-O8 -138°; O6-C7-C9-C10 -118°; hydrogen bond O12-H···O8 2.20 Å, 2.14
4: O1-C2-C3-C4 -1°; C2-C3-C4-F5 180°; O1-C2-O6-C7 11°; C2-O6-C7-O8 -144°; O6-C7-C9-C10 148°, 2.36
5: O1-C2-C3-C4 17°; C2-C3-C4-F5 179°; O1-C2-O6-C7 146°; C2-O6-C7-O8 -12°; O6-C7-C9-C10 -91°; hydrogen bond O12-H···O8 2.28 Å, 3.05

### C(=C/[C@H]1NCCS1)/c1cncnn1

1: C1-C2-C3-N4 -74°; C2-C1-C8-C9 -142°; hydrogen bond N4-H···N13 2.15 Å, 0.00
2: C1-C2-C3-N4 157°; C2-C1-C8-C9 -168°, 0.10
3: C1-C2-C3-N4 96°; C2-C1-C8-C9 -32°, 0.12
4: C1-C2-C3-N4 141°; C2-C1-C8-C9 -166°, 0.56